Geometry and vibrations (calculated, gas phase, Å, at the energy minimum)

CCc1nnc2nncnc2n1, C6H6N6:

Frequencies (harmonic, cm-1): 42, 72, 159, 198, 215, 313, 330, 396, 469, 488, 514, 570, 601, 617, 726, 770, 798, 806, 871, 922, 964, 983, 992, 1035, 1083, 1103, 1132, 1224, 1275, 1313, 1333, 1364, 1377, 1387, 1414, 1485, 1498, 1508, 1517, 1548, 1582, 1602, 3048, 3073, 3122, 3135, 3143, 3212
Zero-point energy: 82.0 kcal/mol
Entropy at 298.15 K (vibrations below 60 cm^-1 counted as 60): 400.4 J/(mol K)
Rotational constants (GHz): 2.674, 0.646, 0.547

18
C6H6N6
H -1.266 3.960 2.075
H 2.445 -0.759 -1.126
C -1.671 0.892 0.132
H 0.695 -3.129 -0.267
N -0.207 2.462 1.156
N -1.889 -0.246 -0.591
C 0.416 -0.447 -0.665
N -2.782 1.564 0.530
C 1.519 -1.329 -1.144
N -0.858 -0.906 -0.984
N 0.697 0.631 0.023
H 1.866 -2.298 0.765
H 1.302 -1.625 -2.169
H 2.419 -3.225 -0.630
C -0.383 1.331 0.439
C 1.630 -2.574 -0.262
N -2.608 2.648 1.218
C -1.326 3.048 1.499

CC(=O)Nc1cnc(CO)nc1, C7H9N3O2:

Frequencies (harmonic, cm-1): 33, 42, 48, 75, 132, 148, 237, 305, 348, 356, 398, 422, 467, 503, 515, 570, 618, 652, 671, 753, 814, 876, 938, 970, 985, 1018, 1047, 1058, 1059, 1120, 1191, 1259, 1260, 1274, 1293, 1325, 1339, 1402, 1414, 1452, 1478, 1498, 1505, 1515, 1555, 1618, 1639, 1769, 3027, 3056, 3058, 3132, 3139, 3169, 3254, 3632, 3726
Zero-point energy: 103.2 kcal/mol
Entropy at 298.15 K (vibrations below 60 cm^-1 counted as 60): 451.0 J/(mol K)
Rotational constants (GHz): 2.977, 0.439, 0.384

21
C7H9N3O2
C -0.249 -0.080 -0.345
H 2.699 -0.105 2.898
N 1.223 -1.907 0.122
C 2.806 -1.764 1.955
C -2.997 1.816 -2.110
C 1.702 -1.165 1.127
H -2.810 1.273 -3.034
H -3.075 2.878 -2.318
H 3.634 -2.015 1.288
H -3.945 1.479 -1.693
C -1.914 1.611 -1.081
H 2.441 -2.701 2.384
H -0.015 1.596 0.995
H -0.138 -1.950 -1.415
C 0.258 -1.357 -0.597
N 1.291 0.052 1.454
O 3.243 -0.900 2.970
C 0.315 0.607 0.726
O -1.659 2.431 -0.224
H -1.547 -0.205 -1.925
N -1.263 0.405 -1.178

NC(=O)C[C@H](F)c1ccc(C(F)(F)F)cc1, C10H9F4NO:

Frequencies (harmonic, cm-1): 7, 25, 36, 58, 83, 142, 143, 186, 205, 226, 263, 309, 357, 403, 409, 411, 458, 490, 528, 557, 584, 606, 619, 633, 648, 695, 756, 762, 818, 859, 865, 897, 979, 989, 999, 1037, 1057, 1076, 1091, 1117, 1133, 1176, 1198, 1207, 1208, 1238, 1280, 1326, 1343, 1356, 1359, 1398, 1425, 1453, 1477, 1561, 1631, 1631, 1671, 1762, 3056, 3102, 3117, 3195, 3199, 3213, 3214, 3610, 3754
Zero-point energy: 113.9 kcal/mol
Entropy at 298.15 K (vibrations below 60 cm^-1 counted as 60): 514.2 J/(mol K)
Rotational constants (GHz): 0.981, 0.261, 0.233

25
C10H9F4NO
H 0.410 -0.220 -3.976
H 1.776 0.266 -3.028
C -0.194 2.144 -0.284
C -1.266 -1.337 0.755
N 0.809 0.368 -3.267
O -1.201 1.290 -2.821
C -0.250 0.829 0.443
C -0.295 -1.651 1.698
F 0.524 -3.853 1.673
H 1.654 1.705 -1.283
H 1.439 -0.975 2.766
H -1.196 2.479 -0.546
H -1.998 0.157 -0.602
C 0.696 -0.730 2.021
F 0.171 -2.960 3.596
H -2.041 -2.052 0.519
C -1.246 -0.095 0.132
H 0.759 3.078 -1.949
F -1.491 -3.566 2.366
C -0.278 -3.006 2.337
C 0.718 0.507 1.392
C 0.660 2.072 -1.541
C -0.009 1.210 -2.592
F 0.373 3.108 0.543
H 1.475 1.233 1.650